## Calculated conformers of NS(=O)(=O)[C@@H]1CCCO[C@@H]2[C@@H]1NO[C@@H]2NC(=O)NC1CCOCC1 (gas phase, atoms numbered as in the SMILES, hydrogens last, ±0.4 kJ/mol)

conformer: shape | relative energy (kJ/mol)
1: H25-N1-S2-O3 57°; N1-S2-C5-C6 -169°; O13-C14-N15-C16 80°; C14-N15-C16-O17 166°; N15-C16-N18-C19 -176°; N18 on C19 equatorial | 0.0
2: H25-N1-S2-O3 -99°; N1-S2-C5-C6 -165°; O13-C14-N15-C16 101°; C14-N15-C16-O17 -6°; N15-C16-N18-C19 168°; N18 on C19 equatorial | 0.9
3: H25-N1-S2-O3 64°; N1-S2-C5-C6 -170°; O13-C14-N15-C16 150°; C14-N15-C16-O17 -145°; N15-C16-N18-C19 173°; N18 on C19 equatorial; hydrogen bond N18-H···O9 1.90 Å | 2.4
4: H25-N1-S2-O3 45°; N1-S2-C5-C6 -159°; O13-C14-N15-C16 89°; C14-N15-C16-O17 -13°; N15-C16-N18-C19 7°; N18 on C19 axial | 7.5
5: H25-N1-S2-O3 -170°; N1-S2-C5-C6 -171°; O13-C14-N15-C16 102°; C14-N15-C16-O17 -5°; N15-C16-N18-C19 171°; N18 on C19 axial | 8.0